Calculated positions (bohr), relaxed positions (bohr), forces (hartree/bohr, ±0.00018) and work on the way back, half of force times distance (hartree), distorted molecules. Atoms in the order of the SMILES, hydrogens last

## Clc1ccc([C@H]2CC[C@@H]2[C@H]2CO2)cc1

atom x y z x0 y0 z0 Fx Fy Fz work
Cl1 -1.516 -9.953 -0.297 -1.524 -9.935 -0.273 0.0015 0.0046 0.0001 0.0000
C2 -0.838 -6.736 0.095 -0.835 -6.759 0.113 -0.0067 -0.0190 0.0027 0.0002
C3 -2.148 -5.422 1.941 -2.104 -5.372 1.940 0.0105 0.0340 0.0018 0.0011
C4 -1.551 -2.807 2.219 -1.541 -2.822 2.223 -0.0025 -0.0317 -0.0057 0.0002
C5 0.279 -1.671 0.702 0.267 -1.634 0.715 -0.0073 0.0420 0.0136 0.0009
C6 0.872 1.166 0.991 0.827 1.117 1.044 -0.0314 -0.0133 0.0422 0.0022
C7 3.574 2.108 1.495 3.571 2.031 1.499 0.0233 -0.0382 -0.0034 0.0014
C8 3.018 4.388 -0.040 2.950 4.411 -0.063 -0.0121 0.0290 -0.0205 0.0010
C9 0.782 2.974 -1.257 0.742 2.922 -1.263 -0.0067 -0.0127 -0.0110 0.0005
C10 -1.663 4.274 -1.832 -1.661 4.298 -1.821 0.0045 -0.0039 0.0224 0.0001
C11 -4.125 3.244 -1.126 -4.132 3.273 -1.134 0.0051 0.0033 0.0006 0.0000
O12 -3.008 5.238 0.341 -3.003 5.257 0.322 0.0009 -0.0034 -0.0064 0.0000
C13 1.477 -3.031 -1.114 1.518 -3.086 -1.100 0.0133 -0.0449 -0.0179 0.0014
C14 0.978 -5.648 -1.413 0.980 -5.636 -1.413 0.0028 0.0270 -0.0016 0.0002
H15 -3.527 -6.342 3.134 -3.507 -6.277 3.114 0.0006 0.0007 -0.0019 0.0000
H16 -2.497 -1.705 3.627 -2.525 -1.733 3.650 -0.0043 0.0037 0.0059 0.0001
H17 -0.436 1.918 2.576 -0.390 1.910 2.509 0.0199 -0.0081 -0.0258 0.0014
H18 4.216 2.365 3.407 4.171 2.268 3.449 -0.0004 -0.0005 0.0085 0.0002
H19 4.947 0.806 0.527 4.917 0.821 0.515 -0.0107 0.0128 0.0074 0.0002
H20 4.430 5.171 -1.307 4.400 5.164 -1.309 0.0025 -0.0006 0.0010 0.0000
H21 2.221 5.898 1.095 2.217 5.917 1.135 0.0020 0.0036 0.0042 0.0001
H22 1.373 1.959 -2.961 1.379 1.937 -2.963 0.0022 0.0015 0.0002 0.0000
H23 -1.568 5.563 -3.351 -1.585 5.623 -3.386 -0.0021 0.0147 -0.0159 0.0007
H24 -4.170 1.413 -0.203 -4.224 1.460 -0.190 -0.0032 0.0016 -0.0006 0.0001
H25 -5.760 3.850 -2.195 -5.792 3.822 -2.194 -0.0013 -0.0045 0.0009 0.0001
H26 2.945 -2.257 -2.300 2.937 -2.223 -2.295 -0.0008 0.0055 -0.0003 0.0001
H27 1.954 -6.709 -2.845 1.951 -6.748 -2.822 0.0005 -0.0035 -0.0005 0.0001

Sum of the work: 0.0123 hartree. Energy above the relaxed shape: 0.0124 hartree

## Cc1ccc([C@H](Cl)CCN(C)C)cc1

atom x y z x0 y0 z0 Fx Fy Fz work
C1 1.147 8.308 2.616 0.993 8.209 2.746 0.0057 -0.0020 0.0638 0.0038
C2 0.091 5.897 1.838 -0.098 5.763 1.804 -0.0484 -0.0866 -0.0123 0.0106
C3 0.852 4.768 -0.414 0.640 4.750 -0.510 -0.0479 -0.0103 -0.0077 0.0055
C4 -0.539 2.609 -1.370 -0.419 2.515 -1.407 0.0550 -0.0088 -0.0563 0.0048
C5 -2.344 1.396 -0.110 -2.240 1.241 -0.004 -0.0186 0.0044 0.0772 0.0028
C6 -3.171 -1.086 -0.718 -3.243 -1.245 -0.936 -0.0030 -0.0697 -0.1314 0.0200
Cl7 -6.489 -1.297 -1.001 -6.653 -1.262 -0.904 -0.0266 0.0026 0.0084 0.0026
C8 -2.294 -3.577 0.579 -2.310 -3.481 0.614 0.0431 0.1265 0.0821 0.0072
C9 0.598 -3.721 0.531 0.564 -3.646 0.614 -0.0312 0.0585 0.0243 0.0037
N10 1.532 -3.822 -1.931 1.639 -3.691 -1.917 0.0860 0.0593 -0.0106 0.0084
C11 1.079 -5.922 -3.446 1.040 -6.025 -3.227 -0.0254 -0.0692 0.1173 0.0169
C12 4.518 -3.360 -1.610 4.360 -3.362 -1.779 -0.0803 -0.0048 -0.1162 0.0162
C13 -3.206 2.312 2.326 -2.981 2.242 2.318 0.0961 0.0577 -0.0844 0.0091
C14 -2.089 4.416 3.206 -1.923 4.472 3.203 0.0625 0.0710 -0.0016 0.0072
H15 3.111 8.447 1.889 2.844 8.563 1.922 -0.0185 0.0119 0.0040 0.0032
H16 1.129 8.415 4.849 1.190 8.192 4.795 0.0064 0.0002 -0.0434 0.0013
H17 -0.274 9.642 2.043 -0.230 9.794 2.253 0.0080 0.0206 -0.0073 0.0010
H18 1.905 5.712 -1.864 2.057 5.715 -1.625 0.0175 0.0060 0.0048 0.0019
H19 0.055 1.526 -3.290 0.199 1.731 -3.193 -0.0093 0.0343 0.0460 0.0051
H20 -2.686 -1.313 -3.133 -2.720 -1.492 -2.905 -0.0036 0.0021 0.0705 0.0079
H21 -2.873 -3.186 2.696 -2.960 -3.271 2.560 0.0086 -0.0193 -0.0367 0.0029
H22 -3.107 -5.093 -0.113 -3.160 -5.208 -0.118 -0.0473 -0.0712 -0.0345 0.0054
H23 1.277 -1.725 1.422 1.324 -1.991 1.579 -0.0103 -0.0523 -0.0148 0.0056
H24 1.048 -5.305 1.687 1.151 -5.321 1.707 0.0178 -0.0170 0.0161 0.0012
H25 -0.977 -6.181 -3.331 -0.992 -6.214 -3.478 0.0062 -0.0057 -0.0268 0.0020
H26 1.854 -7.803 -2.184 1.729 -7.699 -2.198 -0.0159 0.0313 -0.0322 0.0028
H27 2.152 -5.937 -5.023 1.911 -6.006 -5.090 0.0179 0.0023 -0.0596 -0.0002
H28 5.060 -4.880 -0.567 5.285 -4.882 -0.702 0.0321 -0.0374 0.0329 0.0014
H29 5.174 -3.354 -3.727 5.153 -3.342 -3.678 -0.0017 -0.0056 0.0443 0.0011
H30 4.646 -1.534 -0.967 4.791 -1.567 -0.870 0.0114 0.0361 0.0255 0.0015
H31 -4.417 1.461 3.376 -4.415 1.285 3.420 -0.0819 -0.0583 0.0603 0.0064
H32 -2.554 5.291 5.011 -2.524 5.226 5.008 -0.0045 -0.0065 -0.0018 0.0001

Sum of the work: 0.1695 hartree. Energy above the relaxed shape: 0.1803 hartree

## O=C(/C=C(/O)c1ccco1)CF

atom x y z x0 y0 z0 Fx Fy Fz work
O1 3.746 1.274 -0.416 3.657 1.327 -0.455 -0.0582 0.0481 0.0640 0.0026
C2 2.371 2.556 1.311 2.506 2.492 1.176 0.1041 -0.0497 -0.0815 0.0141
C3 -0.080 2.142 1.968 -0.064 2.083 2.000 -0.0385 -0.0467 -0.0201 0.0007
C4 -1.766 0.297 1.095 -1.753 0.344 1.156 0.0095 0.0222 0.0185 0.0011
O5 -4.014 0.477 2.282 -4.041 0.400 2.290 0.0300 0.0282 0.0146 -0.0014
C6 -1.528 -1.699 -0.734 -1.495 -1.582 -0.784 0.0469 0.0141 -0.0106 0.0019
C7 0.410 -2.405 -2.354 0.317 -2.410 -2.424 -0.0851 -0.0590 -0.0076 0.0044
C8 -0.812 -4.596 -3.793 -0.786 -4.435 -3.816 0.0354 0.0540 0.0063 0.0047
C9 -3.274 -4.648 -2.990 -3.177 -4.707 -2.941 0.0834 -0.0121 -0.0230 0.0038
O10 -3.570 -3.144 -1.090 -3.657 -2.995 -1.098 -0.0440 0.0364 0.0411 0.0045
C11 3.962 4.557 2.537 3.973 4.601 2.462 -0.0022 -0.0074 0.0103 -0.0006
F12 2.629 5.924 4.325 2.597 5.886 4.269 0.0008 0.0010 0.0026 -0.0001
H13 -0.808 3.133 3.495 -0.756 3.309 3.477 -0.0127 0.0227 0.0224 0.0015
H14 -5.093 -0.698 1.610 -5.096 -0.891 1.561 -0.0361 -0.0374 -0.0189 0.0041
H15 2.179 -1.617 -2.495 2.183 -1.638 -2.579 0.0343 0.0146 -0.0023 0.0000
H16 0.285 -5.443 -5.321 0.092 -5.541 -5.277 -0.0171 -0.0052 0.0064 0.0020
H17 -4.660 -5.894 -3.359 -4.706 -5.961 -3.403 -0.0474 -0.0359 -0.0131 0.0026
H18 5.602 3.638 3.452 5.630 3.777 3.363 -0.0088 0.0066 -0.0053 0.0006
H19 4.557 5.832 1.069 4.577 5.940 1.022 0.0057 0.0054 -0.0039 0.0004

Sum of the work: 0.0470 hartree. Energy above the relaxed shape: 0.0490 hartree